Geometry, computed (isolated molecules, Å, at the energy minimum)

22
C10H9NO2
C 2.13 -1.79 3.25
N 2.63 -1.59 4.27
H 0.72 -2.76 2.07
H 0.62 2.60 1.79
H -3.09 0.40 -3.34
H -0.59 2.39 -0.36
C 0.24 -0.86 0.13
C -1.03 0.07 -1.76
C -0.17 1.52 0.12
H -2.58 2.07 -3.74
O -1.52 1.22 -2.25
C 0.92 -0.75 1.34
C 1.50 -2.01 1.95
H 2.25 -2.44 1.28
C 0.51 1.63 1.32
H 0.12 -1.82 -0.35
H 1.58 0.60 2.87
H -1.59 0.67 -4.25
O -1.18 -1.00 -2.30
C -2.24 1.07 -3.48
C -0.30 0.27 -0.48
C 1.06 0.50 1.93
SMILES: COC(=O)c1cccc(CC#N)c1

20
C8H9NO2
C 1.07 0.49 0.43
H -1.24 -1.38 -1.21
C 0.90 -1.64 -1.33
N 3.49 0.37 0.36
H 4.23 -0.30 0.33
H -3.79 0.79 1.56
H -3.66 1.97 0.25
H 3.49 0.87 1.24
O -2.51 0.25 0.01
C -0.17 0.03 0.00
H 3.04 -1.67 -1.27
O -1.34 1.64 1.32
C -0.27 -1.04 -0.89
H -4.52 0.43 -0.02
H 1.11 1.32 1.12
C 2.24 -0.12 -0.02
H 0.84 -2.48 -2.02
C 2.14 -1.19 -0.91
C -3.69 0.91 0.49
C -1.37 0.74 0.53
SMILES: COC(=O)c1cccc(N)c1

19
C8H9BrO
Br 1.41 0.61 3.62
C 0.75 -0.43 -1.57
C 0.93 -0.01 0.90
H 0.75 2.76 -2.20
C -1.53 -1.23 1.37
H -0.29 1.93 -1.03
C 0.19 -0.53 -0.17
O 1.27 0.84 -1.87
C 0.26 1.82 -1.96
H -1.61 -1.53 -0.75
C 0.42 -0.11 2.18
H -0.03 -0.70 -2.29
H -0.45 1.57 -2.76
H -1.18 -0.77 3.45
C -0.81 -0.71 2.44
H 1.58 -1.13 -1.69
H -2.49 -1.70 1.55
H 1.87 0.47 0.71
C -1.04 -1.14 0.07
SMILES: COCc1cccc(Br)c1

22
C9H10O3
H 0.78 -1.02 -2.27
H -1.22 2.99 0.59
C -1.54 -0.21 -0.49
C 0.82 -2.11 -2.24
H -2.18 -0.84 -1.09
H -0.83 -2.84 0.45
H -2.72 1.56 -0.77
O 2.08 1.77 2.37
C 1.07 2.20 1.85
H 0.89 -2.46 0.30
O -0.21 -2.65 -1.44
C -1.84 1.14 -0.31
C -1.00 1.94 0.45
H 1.80 -2.42 -1.86
H 1.37 3.91 2.51
O 0.69 3.49 1.97
C 0.13 1.39 1.04
C 0.43 0.04 0.86
C -0.11 -2.24 -0.09
H 1.32 -0.36 1.32
H 0.68 -2.50 -3.24
C -0.41 -0.77 0.10
SMILES: COCc1cccc(C(=O)O)c1

28
C11H16O
C -0.89 -2.72 1.28
C 0.93 -0.41 -2.44
H -0.09 -3.37 0.91
H -3.37 -1.57 1.13
C 0.54 3.37 0.58
C 0.37 -0.09 0.25
H -0.47 -2.11 2.08
H -0.05 3.94 1.29
C -2.58 -0.96 0.69
H -1.67 -3.34 1.70
H -2.21 -0.28 1.46
C 1.65 0.52 -1.69
H 2.42 1.12 -2.16
H 1.18 4.05 0.01
O 1.32 2.46 1.33
C 2.15 1.66 0.51
C -0.36 -1.01 -0.49
H 2.81 1.13 1.19
H 1.15 -0.53 -3.49
C -0.06 -1.16 -1.84
C -1.45 -1.84 0.16
H 2.76 2.30 -0.14
C 1.37 0.68 -0.34
H -0.12 2.84 -0.11
H -3.01 -0.36 -0.11
H -0.62 -1.88 -2.43
H -1.86 -2.50 -0.61
H 0.16 0.06 1.31
SMILES: COCc1cccc(C(C)C)c1

22
C9H10F2O
H 1.71 2.52 2.71
C 0.80 -0.51 1.95
C -0.04 -0.29 -2.27
C -0.80 -0.62 -0.00
C 1.52 -0.19 -0.44
H -1.61 -0.79 0.69
H -2.67 -1.82 -2.10
F -3.38 -0.38 -0.95
H 0.66 2.05 1.36
H -0.14 -0.52 2.52
H 2.53 -0.03 -0.07
C -2.46 -0.78 -1.87
H 2.06 0.09 -2.50
C 1.26 -0.11 -1.80
C 0.99 1.78 2.37
H 1.34 -1.44 2.17
H -0.26 -0.22 -3.32
H 0.13 1.78 3.04
O 1.64 0.53 2.39
C -1.07 -0.54 -1.37
F -2.69 -0.06 -3.00
C 0.49 -0.44 0.47
SMILES: COCc1cccc(C(F)F)c1